**Electron affinities of radicals (computed, isolated molecules, 298.15 K, from a machine-learned potential, ±0.018 eV)**

| radical | anion | electron affinity (eV) |
| --- | --- | --- |
| O=C([CH]Br)NO | O=C([CH-]Br)NO | 2.309 |
| O=C(CBr)[N]O | O=C(CBr)[N-]O | 2.757 |
| [O]NC(=O)CBr | O=C(CBr)N[O-] | 2.001 |
| CC(C)c1ccnc([CH]C(=O)c2ccccc2)n1 | CC(C)c1ccnc([CH-]C(=O)c2ccccc2)n1 | 2.542 |
| [NH]c1ccc(C(=O)C(=O)F)cc1 | [NH-]c1ccc(C(=O)C(=O)F)cc1 | 2.958 |